**Heats of reaction (calculated, gas phase, 298.15 K, from a machine-learned potential, ±0.8 kcal/mol)**

reaction,type,reaction enthalpy (kcal/mol),Gibbs energy of reaction (kcal/mol)
CS(=O)(=O)c1ccc2cccnc2c1 + nitric acid (O[N+](=O)[O-]) → CS(=O)(=O)c1cc2ncccc2cc1[N+](=O)[O-] + water (O),nitration of the aromatic ring with nitric acid,-22.6,-20.9
CS(=O)(=O)c1ccc2cccnc2c1 + chlorine (ClCl) → CS(=O)(=O)c1ccc2cccnc2c1Cl + hydrogen chloride (Cl),chlorination of the aromatic ring,-23.7,-22.8
CS(=O)(=O)c1ccc2cccnc2c1 + nitric acid (O[N+](=O)[O-]) → CS(=O)(=O)c1ccc2cc([N+](=O)[O-])cnc2c1 + water (O),nitration of the aromatic ring with nitric acid,-27.2,-25.7
CS(=O)(=O)c1ccc2cccnc2c1 + chlorine (ClCl) → CS(=O)(=O)c1ccc2c(Cl)ccnc2c1 + hydrogen chloride (Cl),chlorination of the aromatic ring,-28.8,-28.2
CS(=O)(=O)c1ccc2cccnc2c1 + chlorine (ClCl) → O=S(=O)(CCl)c1ccc2cccnc2c1 + hydrogen chloride (Cl),chlorination of a saturated carbon,-23.2,-22.4